**Bond strengths of CC(C)c1cc(C#N)nc(C=O)c1 (computed, isolated molecules, 298.15 K, ±0.02 eV)**

bond	radicals formed	bond dissociation enthalpy (eV)
C-C	methyl radical, [CH3] + C[CH]c1cc(C#N)nc(C=O)c1	3.354
C-C	isopropyl radical, C[CH]C + N#Cc1c[c]cc(C=O)n1	4.472
C-C	CC(C)c1c[c]nc(C=O)c1 + [C]#N	5.463
C-C	CC(C)c1c[c]nc(C#N)c1 + formyl radical, [CH]=O	4.077
C-H	[CH2]C(C)c1cc(C#N)nc(C=O)c1 + hydrogen atom, [H]	4.425
C-H	C[C](C)c1cc(C#N)nc(C=O)c1 + hydrogen atom, [H]	3.742
C-H	CC(C)c1[c]c(C#N)nc(C=O)c1 + hydrogen atom, [H]	4.958
C-H	CC(C)c1cc([C]=O)nc(C#N)c1 + hydrogen atom, [H]	4.072
C-H	CC(C)c1[c]c(C=O)nc(C#N)c1 + hydrogen atom, [H]	4.991